Reaction energies, computed (gas phase, 298.15 K, ±0.8 kcal/mol)

reaction: type; reaction enthalpy (kcal/mol)
- Cc1nc(CO)cc(C(N)=O)n1 + O ⇌ Cc1nc(CO)cc(C(=O)O)n1 + N: hydrolysis of the C(=O)-N bond; 4.5
- Cc1nc(CO)cc(C(N)=O)n1 + ClCl ⇌ Cc1nc(CO)c(Cl)c(C(N)=O)n1 + Cl: chlorination of the aromatic ring; -22.6
- Cc1nc(CO)cc(C(N)=O)n1 + O[N+](=O)[O-] ⇌ Cc1nc(CO)c([N+](=O)[O-])c(C(N)=O)n1 + O: nitration of the aromatic ring with nitric acid; -18.4
- Cc1nc(CO)cc(C(N)=O)n1 ⇌ Cc1nc(C=O)cc(C(N)=O)n1 + [H][H]: loss of hydrogen from the alcohol; 20.3
- Cc1nc(CO)cc(C(N)=O)n1 + ClCl ⇌ NC(=O)c1cc(CO)nc(CCl)n1 + Cl: chlorination of a saturated carbon; -24.6
- Cc1nc(CO)cc(C(N)=O)n1 + ClCl ⇌ Cc1nc(C(N)=O)cc(C(O)Cl)n1 + Cl: chlorination of a saturated carbon; -32.1
- Cc1nc(N(C)C)cc(C(C)(C)C)n1 + ClCl ⇌ Cc1nc(N(C)CCl)cc(C(C)(C)C)n1 + Cl: chlorination of a saturated carbon; -32.4
- Cc1nc(N(C)C)cc(C(C)(C)C)n1 + O[N+](=O)[O-] ⇌ Cc1nc(N(C)C)c([N+](=O)[O-])c(C(C)(C)C)n1 + O: nitration of the aromatic ring with nitric acid; -18.1
- Cc1nc(N(C)C)cc(C(C)(C)C)n1 + ClCl ⇌ Cc1nc(N(C)C)c(Cl)c(C(C)(C)C)n1 + Cl: chlorination of the aromatic ring; -18.9
- Cc1nc(N(C)C)cc(C(C)(C)C)n1 + C ⇌ CC(C)C + Cc1cc(N(C)C)nc(C)n1: exchange of groups with methane; 4.2
- Cc1nc(N(C)C)cc(C(C)(C)C)n1 + ClCl ⇌ Cc1nc(N(C)C)cc(C(C)(C)CCl)n1 + Cl: chlorination of a saturated carbon; -29.4